**Computed tautomers (gas phase, 298.15 K, ±0.014 to 0.03 eV)**

tautomer A: tautomer B, ΔH (A to B) (eV), ΔG (A to B) (eV), B at equilibrium (%)
- O=[N+]([O-])COC=C(O)O: O=C(O)COC[N+](=O)[O-], -0.940, -0.956, >99
- O=C(O)COC=[N+]([O-])O: O=C(O)COC[N+](=O)[O-], -0.614, -0.604, >99
- [O-][N+](O)=COC=C(O)O: O=C(O)COC[N+](=O)[O-], -1.538, -1.548, >99
- CC(O)=C1C=CC1: CC(=O)C1C=CC1, -0.373, -0.395, >99
- C=C(O)C1C=CC1: CC(=O)C1C=CC1, -0.474, -0.517, >99
- C=C(O)C1=CCC1: CC(=O)C1C=CC1, -0.286, -0.316, >99
- CC(=O)C1=CCC1: CC(=O)C1C=CC1, 0.161, 0.173, <1
- C#CN1CC([N+](=O)[O-])C=C1O: C#CN1CC([N+](=O)[O-])CC1=O, -0.855, -0.849, >99
- C#CN1CC(=[N+]([O-])O)CC1=O: C#CN1CC([N+](=O)[O-])CC1=O, -0.418, -0.403, >99
- C#CN1CC(=[N+]([O-])O)C=C1O: C#CN1CC([N+](=O)[O-])CC1=O, -1.130, -1.106, >99
- C#CC(C)(C)CC(=N)O: C#CC(C)(C)CC(N)=O, -0.536, -0.541, >99
- C#CC(C)(C)C=C(N)O: C#CC(C)(C)CC(N)=O, -1.006, -1.004, >99
- C=Cc1coc(C(=C)O)n1: C=Cc1coc(C(C)=O)n1, -0.309, -0.348, >99
- COc1ccc(-c2c[nH]c(O)nc2=N)cc1: COc1ccc(-c2c[nH]c(=O)nc2N)cc1, -0.723, -0.726, >99
- COc1ccc(-c2cnc(=O)[nH]c2N)cc1: COc1ccc(-c2c[nH]c(=O)nc2N)cc1, -0.298, -0.299, >99
- COc1ccc(-c2c[nH]c(=O)[nH]c2=N)cc1: COc1ccc(-c2c[nH]c(=O)nc2N)cc1, -0.044, -0.045, 85
- COc1ccc(-c2cnc(O)nc2N)cc1: COc1ccc(-c2c[nH]c(=O)nc2N)cc1, 0.041, 0.028, 25
- Cc1ccc2[nH]c(-c3ccccc3)nc2c1: Cc1ccc2nc(-c3ccccc3)[nH]c2c1, -0.009, -0.009, 58
- CCC1CCOC(=C(O)Nc2ccncn2)S1: CCC1CCOC(C(=O)Nc2ccncn2)S1, -0.831, -0.834, >99
- CCC1CCOC(=C(O)N=c2ccnc[nH]2)S1: CCC1CCOC(C(=O)Nc2ccncn2)S1, -1.274, -1.283, >99
- CCC1CCOC(C(=O)N=c2ccnc[nH]2)S1: CCC1CCOC(C(=O)Nc2ccncn2)S1, -0.505, -0.521, >99
- CCC1CCOC(C(=O)N=c2cc[nH]cn2)S1: CCC1CCOC(C(=O)Nc2ccncn2)S1, -1.087, -1.073, >99